**Bond dissociation enthalpy by substituent (calculated, isolated molecules, 298.15 K, from a machine-learned potential, ±2 kJ/mol)**

substituent	molecule	product	bond dissociation enthalpy (kJ/mol)
formyl	O=CCNCCl	O=C[CH]NCCl + [H]	326.9
acetyl	CC(=O)CNCCl	CC(=O)[CH]NCCl + [H]	334.3
vinyl	C=CCNCCl	C=C[CH]NCCl + [H]	334.7
carboxy	O=C(O)CNCCl	O=C(O)[CH]NCCl + [H]	345.5
ethynyl	C#CCNCCl	C#C[CH]NCCl + [H]	346.5
methoxycarbonyl	COC(=O)CNCCl	COC(=O)[CH]NCCl + [H]	347.8
phenyl	ClCNCc1ccccc1	ClCN[CH]c1ccccc1 + [H]	348.2
cyano	N#CCNCCl	N#C[CH]NCCl + [H]	355.9
nitro	O=[N+]([O-])CNCCl	O=[N+]([O-])[CH]NCCl + [H]	359.8
carbamoyl	NC(=O)CNCCl	NC(=O)[CH]NCCl + [H]	370.3
methylsulfonyl	CS(=O)(=O)CNCCl	CS(=O)(=O)[CH]NCCl + [H]	380.5
mercapto	SCNCCl	S[CH]NCCl + [H]	380.6
methylthio	CSCNCCl	CS[CH]NCCl + [H]	381.3
aminomethyl	NCCNCCl	NC[CH]NCCl + [H]	385.8
dimethylamino	CN(C)CNCCl	CN(C)[CH]NCCl + [H]	386.5
hydroxymethyl	OCCNCCl	OC[CH]NCCl + [H]	389.4
amino	NCNCCl	N[CH]NCCl + [H]	389.5
cyclopropyl	ClCNCC1CC1	ClCN[CH]C1CC1 + [H]	389.9
benzyl	ClCNCCc1ccccc1	ClCN[CH]Cc1ccccc1 + [H]	391.5
ethyl	CCCNCCl	CC[CH]NCCl + [H]	392.4
methyl	CCNCCl	C[CH]NCCl + [H]	392.7
chloro	ClCNCCl	Cl[CH]NCCl + [H]	393.7
trifluoromethyl	FC(F)(F)CNCCl	FC(F)(F)[CH]NCCl + [H]	393.7
isopropyl	CC(C)CNCCl	CC(C)[CH]NCCl + [H]	393.9
tert-butyl	CC(C)(C)CNCCl	CC(C)(C)[CH]NCCl + [H]	394.9
H	CNCCl	[CH2]NCCl + [H]	396.5
bromo	ClCNCBr	ClCN[CH]Br + [H]	398.3
methoxy	COCNCCl	CO[CH]NCCl + [H]	398.6
hydroxy	OCNCCl	O[CH]NCCl + [H]	404.5
acetamido	CC(=O)NCNCCl	CC(=O)N[CH]NCCl + [H]	405.5
acetoxy	CC(=O)OCNCCl	CC(=O)O[CH]NCCl + [H]	414.1
fluoro	FCNCCl	F[CH]NCCl + [H]	417.2

substituent	molecule	product	bond dissociation enthalpy (kJ/mol)
dimethylamino	CN(C)c1ccc2nc(S(C)(=O)=O)[nH]c2c1	CN(C)c1c[c]c2nc(S(C)(=O)=O)[nH]c2c1 + [H]	478.9
tert-butyl	CC(C)(C)c1ccc2nc(S(C)(=O)=O)[nH]c2c1	CC(C)(C)c1c[c]c2nc(S(C)(=O)=O)[nH]c2c1 + [H]	479.4
isopropyl	CC(C)c1ccc2nc(S(C)(=O)=O)[nH]c2c1	CC(C)c1c[c]c2nc(S(C)(=O)=O)[nH]c2c1 + [H]	479.6
ethyl	CCc1ccc2nc(S(C)(=O)=O)[nH]c2c1	CCc1c[c]c2nc(S(C)(=O)=O)[nH]c2c1 + [H]	480.0
methyl	Cc1ccc2nc(S(C)(=O)=O)[nH]c2c1	Cc1c[c]c2nc(S(C)(=O)=O)[nH]c2c1 + [H]	480.0
aminomethyl	CS(=O)(=O)c1nc2ccc(CN)cc2[nH]1	CS(=O)(=O)c1nc2[c]cc(CN)cc2[nH]1 + [H]	480.2
amino	CS(=O)(=O)c1nc2ccc(N)cc2[nH]1	CS(=O)(=O)c1nc2[c]cc(N)cc2[nH]1 + [H]	480.2
cyclopropyl	CS(=O)(=O)c1nc2ccc(C3CC3)cc2[nH]1	CS(=O)(=O)c1nc2[c]cc(C3CC3)cc2[nH]1 + [H]	480.2
vinyl	C=Cc1ccc2nc(S(C)(=O)=O)[nH]c2c1	C=Cc1c[c]c2nc(S(C)(=O)=O)[nH]c2c1 + [H]	480.3
hydroxymethyl	CS(=O)(=O)c1nc2ccc(CO)cc2[nH]1	CS(=O)(=O)c1nc2[c]cc(CO)cc2[nH]1 + [H]	480.6
methylthio	CSc1ccc2nc(S(C)(=O)=O)[nH]c2c1	CSc1c[c]c2nc(S(C)(=O)=O)[nH]c2c1 + [H]	480.7
mercapto	CS(=O)(=O)c1nc2ccc(S)cc2[nH]1	CS(=O)(=O)c1nc2[c]cc(S)cc2[nH]1 + [H]	480.7
methoxy	COc1ccc2nc(S(C)(=O)=O)[nH]c2c1	COc1c[c]c2nc(S(C)(=O)=O)[nH]c2c1 + [H]	480.7
H	CS(=O)(=O)c1nc2ccccc2[nH]1	CS(=O)(=O)c1nc2[c]cccc2[nH]1 + [H]	480.8
hydroxy	CS(=O)(=O)c1nc2ccc(O)cc2[nH]1	CS(=O)(=O)c1nc2[c]cc(O)cc2[nH]1 + [H]	481.1
acetamido	CC(=O)Nc1ccc2nc(S(C)(=O)=O)[nH]c2c1	CC(=O)Nc1c[c]c2nc(S(C)(=O)=O)[nH]c2c1 + [H]	481.3
bromo	CS(=O)(=O)c1nc2ccc(Br)cc2[nH]1	CS(=O)(=O)c1nc2[c]cc(Br)cc2[nH]1 + [H]	481.6
acetyl	CC(=O)c1ccc2nc(S(C)(=O)=O)[nH]c2c1	CC(=O)c1c[c]c2nc(S(C)(=O)=O)[nH]c2c1 + [H]	481.6
carbamoyl	CS(=O)(=O)c1nc2ccc(C(N)=O)cc2[nH]1	CS(=O)(=O)c1nc2[c]cc(C(N)=O)cc2[nH]1 + [H]	481.7
ethynyl	C#Cc1ccc2nc(S(C)(=O)=O)[nH]c2c1	C#Cc1c[c]c2nc(S(C)(=O)=O)[nH]c2c1 + [H]	481.7
methoxycarbonyl	COC(=O)c1ccc2nc(S(C)(=O)=O)[nH]c2c1	COC(=O)c1c[c]c2nc(S(C)(=O)=O)[nH]c2c1 + [H]	481.8
chloro	CS(=O)(=O)c1nc2ccc(Cl)cc2[nH]1	CS(=O)(=O)c1nc2[c]cc(Cl)cc2[nH]1 + [H]	481.9
acetoxy	CC(=O)Oc1ccc2nc(S(C)(=O)=O)[nH]c2c1	CC(=O)Oc1c[c]c2nc(S(C)(=O)=O)[nH]c2c1 + [H]	482.0
carboxy	CS(=O)(=O)c1nc2ccc(C(=O)O)cc2[nH]1	CS(=O)(=O)c1nc2[c]cc(C(=O)O)cc2[nH]1 + [H]	482.1
formyl	CS(=O)(=O)c1nc2ccc(C=O)cc2[nH]1	CS(=O)(=O)c1nc2[c]cc(C=O)cc2[nH]1 + [H]	482.4
fluoro	CS(=O)(=O)c1nc2ccc(F)cc2[nH]1	CS(=O)(=O)c1nc2[c]cc(F)cc2[nH]1 + [H]	482.4
methylsulfonyl	CS(=O)(=O)c1ccc2nc(S(C)(=O)=O)[nH]c2c1	CS(=O)(=O)c1c[c]c2nc(S(C)(=O)=O)[nH]c2c1 + [H]	482.9
trifluoromethyl	CS(=O)(=O)c1nc2ccc(C(F)(F)F)cc2[nH]1	CS(=O)(=O)c1nc2[c]cc(C(F)(F)F)cc2[nH]1 + [H]	483.3
cyano	CS(=O)(=O)c1nc2ccc(C#N)cc2[nH]1	CS(=O)(=O)c1nc2[c]cc(C#N)cc2[nH]1 + [H]	483.6
nitro	CS(=O)(=O)c1nc2ccc([N+](=O)[O-])cc2[nH]1	CS(=O)(=O)c1nc2[c]cc([N+](=O)[O-])cc2[nH]1 + [H]	484.0

substituent	molecule	product	bond dissociation enthalpy (kJ/mol)
vinyl	C#Cc1cccc(C(=O)OCC=C)c1	C#Cc1cccc(C([O])=O)c1 + [CH2]C=C	311.1
ethynyl	C#CCOC(=O)c1cccc(C#C)c1	C#C[CH2] + C#Cc1cccc(C([O])=O)c1	313.8
cyano	C#Cc1cccc(C(=O)OCC#N)c1	C#Cc1cccc(C([O])=O)c1 + [CH2]C#N	321.1
phenyl	C#Cc1cccc(C(=O)OCc2ccccc2)c1	C#Cc1cccc(C([O])=O)c1 + [CH2]c1ccccc1	322.2
formyl	C#Cc1cccc(C(=O)OCC=O)c1	C#Cc1cccc(C([O])=O)c1 + [CH2]C=O	335.3
methylthio	C#Cc1cccc(C(=O)OCSC)c1	C#Cc1cccc(C([O])=O)c1 + [CH2]SC	340.4
acetyl	C#Cc1cccc(C(=O)OCC(C)=O)c1	C#Cc1cccc(C([O])=O)c1 + [CH2]C(C)=O	344.1
carboxy	C#Cc1cccc(C(=O)OCC(=O)O)c1	C#Cc1cccc(C([O])=O)c1 + [CH2]C(=O)O	347.1
methoxycarbonyl	C#Cc1cccc(C(=O)OCC(=O)OC)c1	C#Cc1cccc(C([O])=O)c1 + [CH2]C(=O)OC	348.7
mercapto	C#Cc1cccc(C(=O)OCS)c1	C#Cc1cccc(C([O])=O)c1 + [CH2]S	349.6
carbamoyl	C#Cc1cccc(C(=O)OCC(N)=O)c1	C#Cc1cccc(C([O])=O)c1 + [CH2]C(N)=O	354.7
chloro	C#Cc1cccc(C(=O)OCCl)c1	C#Cc1cccc(C([O])=O)c1 + [CH2]Cl	360.9
dimethylamino	C#Cc1cccc(C(=O)OCN(C)C)c1	C#Cc1cccc(C([O])=O)c1 + [CH2]N(C)C	360.9
bromo	C#Cc1cccc(C(=O)OCBr)c1	C#Cc1cccc(C([O])=O)c1 + [CH2]Br	363.7
acetamido	C#Cc1cccc(C(=O)OCNC(C)=O)c1	C#Cc1cccc(C([O])=O)c1 + [CH2]NC(C)=O	364.7
nitro	C#Cc1cccc(C(=O)OC[N+](=O)[O-])c1	C#Cc1cccc(C([O])=O)c1 + [CH2][N+](=O)[O-]	366.2
cyclopropyl	C#Cc1cccc(C(=O)OCC2CC2)c1	C#Cc1cccc(C([O])=O)c1 + [CH2]C1CC1	366.2
methylsulfonyl	C#Cc1cccc(C(=O)OCS(C)(=O)=O)c1	C#Cc1cccc(C([O])=O)c1 + [CH2]S(C)(=O)=O	368.2
H	C#Cc1cccc(C(=O)OC)c1	C#Cc1cccc(C([O])=O)c1 + [CH3]	368.3
trifluoromethyl	C#Cc1cccc(C(=O)OCC(F)(F)F)c1	C#Cc1cccc(C([O])=O)c1 + [CH2]C(F)(F)F	368.8
amino	C#Cc1cccc(C(=O)OCN)c1	C#Cc1cccc(C([O])=O)c1 + [CH2]N	372.5
methoxy	C#Cc1cccc(C(=O)OCOC)c1	C#Cc1cccc(C([O])=O)c1 + [CH2]OC	376.9
methyl	C#Cc1cccc(C(=O)OCC)c1	C#Cc1cccc(C([O])=O)c1 + [CH2]C	377.0
ethyl	C#Cc1cccc(C(=O)OCCC)c1	C#Cc1cccc(C([O])=O)c1 + [CH2]CC	378.4
acetoxy	C#Cc1cccc(C(=O)OCOC(C)=O)c1	C#Cc1cccc(C([O])=O)c1 + [CH2]OC(C)=O	378.4
aminomethyl	C#Cc1cccc(C(=O)OCCN)c1	C#Cc1cccc(C([O])=O)c1 + [CH2]CN	379.1
isopropyl	C#Cc1cccc(C(=O)OCC(C)C)c1	C#Cc1cccc(C([O])=O)c1 + [CH2]C(C)C	379.7
hydroxymethyl	C#Cc1cccc(C(=O)OCCO)c1	C#Cc1cccc(C([O])=O)c1 + [CH2]CO	379.9
tert-butyl	C#Cc1cccc(C(=O)OCC(C)(C)C)c1	C#Cc1cccc(C([O])=O)c1 + [CH2]C(C)(C)C	382.9
hydroxy	C#Cc1cccc(C(=O)OCO)c1	C#Cc1cccc(C([O])=O)c1 + [CH2]O	390.7
fluoro	C#Cc1cccc(C(=O)OCF)c1	C#Cc1cccc(C([O])=O)c1 + [CH2]F	393.3